## Calculated conformers (isolated molecules, atoms numbered as in the SMILES, hydrogens last, ±0.4 kJ/mol)

### CC(C)[C@H]1C[C@@H](Cl)SC[C@H]1Cl

conformer: shape, energy above the lowest (kJ/mol)
- 1: C1-C2-C4-C5 63°; C2 on C4 equatorial; Cl7 on C6 equatorial; Cl11 on C10 axial, 0.0
- 2: C1-C2-C4-C5 86°; C2 on C4 equatorial; Cl7 on C6 equatorial; Cl11 on C10 axial, 7.5
- 3: C1-C2-C4-C5 -178°; C2 on C4 equatorial; Cl7 on C6 equatorial; Cl11 on C10 axial, 7.9
- 4: C1-C2-C4-C5 -36°, 16.8
- 5: C1-C2-C4-C5 56°; C2 on C4 axial; Cl7 on C6 axial; Cl11 on C10 equatorial, 18.7

### C[Si](C)(CN)[C@]1(F)CC[C@H](CN[C@@H]2CCCCN2)[C@H]1S(N)(=O)=O

- 1: C1-Si2-C4-N5 -40°; Si2-C4-N5-H32 72°; C1-Si2-C6-F7 -152°; C9-C10-C11-N12 -72°; C10-C11-N12-C13 157°; N12 on C13 equatorial, 0.0
- 2: C1-Si2-C4-N5 163°; Si2-C4-N5-H32 -74°; C1-Si2-C6-F7 48°; C9-C10-C11-N12 167°; C10-C11-N12-C13 156°; N12 on C13 axial; hydrogen bond N12-H···O22 2.06 Å, 1.2
- 3: C1-Si2-C4-N5 -168°; Si2-C4-N5-H32 -52°; C1-Si2-C6-F7 -154°; C9-C10-C11-N12 -72°; C10-C11-N12-C13 159°; N12 on C13 equatorial, 4.5
- 4: C1-Si2-C4-N5 -42°; Si2-C4-N5-H32 60°; C1-Si2-C6-F7 -142°; C9-C10-C11-N12 167°; C10-C11-N12-C13 -150°; hydrogen bond N12-H···O22 2.12 Å; hydrogen bond N21-H···N12 2.16 Å, 9.7

### O=C(O)CCNC(=O)CCO

- 1: O1-C2-O3-H12 0°; O1-C2-C4-C5 1°; C2-C4-C5-N6 -63°; C4-C5-N6-C7 -86°; C5-N6-C7-O8 -3°; hydrogen bond O11-H···O8 2.00 Å, 0.0
- 2: O1-C2-O3-H12 0°; O1-C2-C4-C5 0°; C2-C4-C5-N6 -62°; C4-C5-N6-C7 -90°; C5-N6-C7-O8 -3°; hydrogen bond O11-H···O8 2.04 Å, 0.2
- 3: O1-C2-O3-H12 0°; O1-C2-C4-C5 -7°; C2-C4-C5-N6 177°; C4-C5-N6-C7 76°; C5-N6-C7-O8 -3°; hydrogen bond O11-H···O8 2.03 Å, 10.5
- 4: O1-C2-O3-H12 0°; O1-C2-C4-C5 5°; C2-C4-C5-N6 -177°; C4-C5-N6-C7 -74°; C5-N6-C7-O8 1°; hydrogen bond O11-H···O8 2.06 Å, 10.6

### C[Si](C)(C)/C=N/Cc1ccc(C#N)cc1

- 1: C1-Si2-C5-N6 5°; C5-N6-C7-C8 128°; N6-C7-C8-C9 37°, 0.0
- 2: C1-Si2-C5-N6 117°; C5-N6-C7-C8 -124°; N6-C7-C8-C9 -48°, 0.1
- 3: C1-Si2-C5-N6 69°; C5-N6-C7-C8 -128°; N6-C7-C8-C9 -37°, 1.5
- 4: C1-Si2-C5-N6 72°; C5-N6-C7-C8 -124°; N6-C7-C8-C9 126°, 1.6
- 5: C1-Si2-C5-N6 50°; C5-N6-C7-C8 -120°; N6-C7-C8-C9 129°, 1.6

### C[S@](=O)c1cc(Cc2ccccc2)on1

- 1: C1-S2-C4-C5 139°; C5-C6-C7-C8 3°; C6-C7-C8-C9 -92°, 0.0
- 2: C1-S2-C4-C5 129°; C5-C6-C7-C8 -5°; C6-C7-C8-C9 92°, 0.0
- 3: C1-S2-C4-C5 130°; C5-C6-C7-C8 -109°; C6-C7-C8-C9 91°, 2.4
- 4: C1-S2-C4-C5 129°; C5-C6-C7-C8 -96°; C6-C7-C8-C9 -99°, 2.8
- 5: C1-S2-C4-C5 121°; C5-C6-C7-C8 98°; C6-C7-C8-C9 93°, 3.0

### CCOC(=O)n1cc(CCC[C@H]2CCCNC2)nn1

- 1: C1-C2-O3-C4 -180°; C2-O3-C4-O5 0°; O3-C4-N6-C7 179°; C7-C8-C9-C10 113°; C8-C9-C10-C11 -179°; C11 on C12 equatorial, 0.0
- 2: C1-C2-O3-C4 -82°; C2-O3-C4-O5 -2°; O3-C4-N6-C7 179°; C7-C8-C9-C10 3°; C8-C9-C10-C11 -178°; C11 on C12 equatorial, 3.9
- 3: C1-C2-O3-C4 179°; C2-O3-C4-O5 0°; O3-C4-N6-C7 -1°; C7-C8-C9-C10 -117°; C8-C9-C10-C11 -179°; C11 on C12 equatorial, 4.1
- 4: C1-C2-O3-C4 -83°; C2-O3-C4-O5 -1°; O3-C4-N6-C7 0°; C7-C8-C9-C10 -125°; C8-C9-C10-C11 64°; C11 on C12 equatorial, 8.8
- 5: C1-C2-O3-C4 81°; C2-O3-C4-O5 2°; O3-C4-N6-C7 180°; C7-C8-C9-C10 -49°; C8-C9-C10-C11 -175°; C11 on C12 equatorial, 10.1